## Bonds broken and formed (calculated, isolated molecules, 298.15 K, bond dissociation enthalpies in kcal/mol, from a machine-learned potential, ±0.5 kcal/mol)

C#CCC(=O)NCSC + hydrogen chloride, Cl -> CSCCl + C#CCC(N)=O
Broken: C-N in C#CCC(=O)NCSC 91.9, Cl-H in hydrogen chloride, Cl 103.0
Formed: C-Cl in CSCCl 76.0, N-H in C#CCC(N)=O 114.6
ΔH = 194.9 - 190.6 = 4.3 kcal/mol